Distorted molecules: calculated forces (eV/Å, ±0.009) and positions (Å); atoms in the order of the SMILES, hydrogens last

CC(=O)O/C=C\c1cccc(N)c1

Energy above the relaxed shape: 1.530 eV

24
forces, positions
C -0.670 -1.778 -2.363 1.106 -2.912 -2.278
C -0.012 -1.423 0.343 0.796 -1.532 -2.859
O 0.203 0.107 -0.235 0.894 -1.193 -3.998
O 0.781 -1.496 0.673 0.308 -0.744 -1.869
C -0.327 -0.577 -3.333 0.147 0.544 -2.163
C -1.210 4.824 2.569 -0.199 1.413 -1.293
C -1.043 3.003 -0.537 -0.311 1.290 0.173
C 1.679 -4.592 0.208 -0.715 2.543 0.870
C -0.835 0.945 0.440 -0.792 2.459 2.242
C 0.223 -1.788 0.799 -0.660 1.294 2.944
C 1.343 -1.581 4.539 -0.380 0.134 2.200
N -1.819 3.865 2.990 0.004 -1.105 2.945
C -1.111 1.989 -0.857 -0.127 0.117 0.885
H 1.430 0.791 -0.009 0.131 -3.391 -1.928
H -0.765 1.662 1.481 1.497 -3.632 -3.123
H -0.164 0.066 0.528 1.887 -2.863 -1.538
H 0.284 -0.014 -0.070 0.131 0.772 -3.217
H 0.597 -2.277 0.640 -0.432 2.493 -1.683
H -0.216 1.472 -1.290 -0.813 3.465 0.420
H 0.003 0.640 0.116 -1.067 3.319 2.813
H 0.078 0.232 -1.541 -0.746 1.225 4.070
H -0.707 -2.328 -1.480 -0.246 -1.876 2.435
H 1.509 -0.071 -2.227 -0.583 -1.128 3.866
H 0.748 -1.670 -1.386 -0.033 -0.816 0.468

N/C=C/[C@@H](N)C=O

Energy above the relaxed shape: 2.376 eV

15
forces, positions
N 0.126 1.364 -0.042 -0.521 -1.787 -2.120
C -1.937 -3.708 -1.644 -0.126 -0.594 -1.348
C -0.834 -1.618 -2.268 -0.249 -0.334 -0.046
C -3.541 -4.104 11.205 0.267 0.956 0.339
N 2.078 -0.740 0.959 -0.803 1.677 1.225
C 1.442 1.754 -7.468 1.370 0.396 1.524
O -1.136 0.369 5.276 1.374 0.571 2.653
H -0.243 -0.172 -0.563 -1.048 -2.411 -1.528
H 0.770 0.165 2.988 -0.865 -1.705 -3.147
H 1.145 1.974 -1.352 0.307 0.066 -1.994
H 0.461 0.901 0.088 -0.758 -1.081 0.589
H 2.974 3.646 -4.368 0.749 1.465 -0.310
H -0.167 -0.059 0.460 -1.692 1.379 0.847
H -0.462 0.783 -3.387 -0.672 1.346 2.293
H -0.675 -0.555 0.116 2.316 0.054 1.004

CP(C)CBC(C)(C)C

Energy above the relaxed shape: 9.977 eV

27
forces, positions
C -2.821 -3.850 0.494 3.081 -0.077 1.941
P -4.827 -2.232 -1.372 1.527 0.606 1.410
C -1.015 -1.657 -7.978 1.857 2.206 0.683
C -8.521 -2.940 7.658 1.190 -0.523 -0.418
B -0.414 -8.148 7.285 -0.024 0.180 -1.123
C 1.793 -8.205 -1.654 -1.486 -0.243 -0.731
C 1.996 1.587 0.122 -2.286 -0.804 -1.969
C -6.832 -7.591 10.359 -2.117 0.793 -0.149
C 3.949 1.229 1.918 -1.584 -1.606 0.206
H 3.752 0.120 -4.114 3.587 0.119 1.128
H -0.052 2.373 -0.222 3.075 -1.194 2.249
H 1.578 1.995 3.496 3.292 0.676 2.563
H -2.374 0.904 2.304 2.753 2.042 -0.208
H 3.484 -1.964 2.488 0.759 2.780 -0.007
H 1.490 3.368 3.056 2.201 2.771 1.413
H -0.915 3.808 -2.407 1.286 -1.768 0.254
H 10.145 1.506 -4.457 2.008 -0.375 -0.767
H 1.009 6.512 -6.683 -0.005 0.828 -1.849
H -0.200 0.730 -1.135 -2.169 -0.054 -2.712
H -0.245 -0.785 -0.217 -1.740 -1.649 -2.337
H -0.461 -0.410 0.586 -3.340 -0.936 -1.835
H 3.161 1.209 -1.085 -3.365 0.452 0.158
H 0.478 -1.174 0.087 -1.820 1.094 0.883
H -0.427 12.466 -6.074 -2.119 1.628 -0.417
H 0.280 1.354 0.113 -1.237 -2.582 -0.239
H -1.068 -0.125 -3.082 -1.069 -1.498 1.341
H -2.942 -0.082 0.512 -2.564 -1.803 0.413